## Torsional profiles, calculated (gas phase, the rest relaxed at each angle, atoms numbered as in the SMILES, hydrogens last, ±0.4 kJ/mol)

### C#CCCSC

| C3-C4-S5-C6 angle (degrees) | energy (kJ/mol) |
| --- | --- |
| -150 | 4.8 |
| -120 | 7.3 |
| -90 | 1.9 |
| -60 | 0.9 |
| -30 | 10.3 |
| 0 | 18.6 |
| 30 | 10.3 |
| 60 | 0.9 |
| 90 | 1.9 |
| 120 | 7.3 |
| 150 | 4.8 |
| 180 | 1.8 |

### O=C(c1ccncc1)C1CC1

| O1-C2-C3-C4 angle (degrees) | energy (kJ/mol) |
| --- | --- |
| -150 | 0.7 |
| -120 | 9.2 |
| -90 | 16.5 |
| -60 | 9.6 |
| -30 | 1.0 |
| 0 | 0.3 |
| 30 | 1.0 |
| 60 | 9.6 |
| 90 | 16.5 |
| 120 | 9.2 |
| 150 | 0.7 |
| 180 | 0.3 |

### N#CCc1ccccc1

| C2-C3-C4-C5 angle (degrees) | energy (kJ/mol) |
| --- | --- |
| -150 | 0.5 |
| -120 | 1.8 |
| -90 | 2.4 |
| -60 | 1.8 |
| -30 | 0.5 |
| 0 | 0.0 |
| 30 | 0.5 |
| 60 | 1.8 |
| 90 | 2.4 |
| 120 | 1.8 |
| 150 | 0.5 |
| 180 | 0.0 |

### CC[C@@H](S)Br

| C1-C2-C3-S4 angle (degrees) | energy (kJ/mol) |
| --- | --- |
| -150 | 15.8 |
| -120 | 25.3 |
| -90 | 10.5 |
| -60 | 1.0 |
| -30 | 12.8 |
| 0 | 25.2 |
| 30 | 11.7 |
| 60 | 0.3 |
| 90 | 8.0 |
| 120 | 16.3 |
| 150 | 4.6 |
| 180 | 0.5 |

### CC(C)/C=C/C#N

| C1-C2-C4-C5 angle (degrees) | energy (kJ/mol) |
| --- | --- |
| -150 | 4.0 |
| -120 | 0.0 |
| -90 | 3.4 |
| -60 | 9.1 |
| -30 | 4.8 |
| 0 | 0.7 |
| 30 | 4.8 |
| 60 | 9.1 |
| 90 | 3.4 |
| 120 | 0.0 |
| 150 | 4.0 |
| 180 | 9.3 |